## Enthalpies of isomers (computed, isolated molecules, 298.15 K)

### C8H15NO3S (±0.2 kcal/mol)

isomer	ΔH relative to the lowest isomer listed (kcal/mol)
CS(=O)(=O)[C@H]1CN[C@H]2CCOC[C@H]12	1.7
CS(=O)(=O)[C@H]1CN[C@@H]2CCOC[C@H]21	3.4
CS(=O)(=O)[C@H]1CN[C@H]2CCOC[C@@H]12	3.0
CS(=O)(=O)[C@H]1CN[C@@H]2CCOC[C@@H]21	0.0

### C9H12BNO2 (±0.6 kcal/mol)

isomer	ΔH relative to the lowest isomer listed (kcal/mol)
OB(O)[C@H]1CCCc2ccncc21	0.0
C#Cc1c[nH]c(CC)c1B(O)OC	48.5

### C16H28N2O5 (±0.3 kcal/mol)

isomer	ΔH relative to the lowest isomer listed (kcal/mol)
COC(=O)[C@]1(/N=N/[C@@H]2CCCCC[C@H](O)C2)CCOC[C@H]1OC	0.3
COC(=O)[C@]1(/N=N/[C@@H]2CCCCC[C@H](O)C2)CCOC[C@@H]1OC	1.3
COC(=O)[C@]1(/N=N/[C@H]2CCCCC[C@@H](O)C2)CCOC[C@H]1OC	0.0

### C17H16O (±0.3 kcal/mol)

isomer	ΔH relative to the lowest isomer listed (kcal/mol)
C=Cc1cccc(/C=C\c2ccc(OC)cc2)c1	2.3
C=Cc1cccc(/C=C/c2ccc(OC)cc2)c1	0.0

### C11H14BFO2 (±0.2 kcal/mol)

isomer	ΔH relative to the lowest isomer listed (kcal/mol)
OB(O)[C@H]1CC[C@@H](c2ccc(F)cc2)C1	0.0
OB(O)[C@H]1CC[C@H](c2ccc(F)cc2)C1	0.2

### C12H22 (±0.2 kcal/mol)

isomer	ΔH relative to the lowest isomer listed (kcal/mol)
CC(C)[C@H]1CC[C@@H](C2CCC2)C1	0.0
CC(C)[C@H]1CC[C@H](C2CCC2)C1	0.1